# Computed bonds broken and formed (gas phase, 298.15 K, bond dissociation enthalpies in kcal/mol, ±0.6 kcal/mol)

CS(=O)C(=S)CC#N + chlorine, ClCl → hydrogen chloride, Cl + CS(=O)C(=S)C(Cl)C#N: ΔH -20.9 kcal/mol
  broken: H-C in CS(=O)C(=S)CC#N 82.3, Cl-Cl in chlorine, ClCl 57.8
  formed: H-Cl in hydrogen chloride, Cl 103.0, C-Cl in CS(=O)C(=S)C(Cl)C#N 58.0

CC(COC(F)(F)F)OC(=O)Cc1ccccc1 + hydrogen chloride, Cl → O=C(Cl)Cc1ccccc1 + CC(O)COC(F)(F)F: ΔH 11.7 kcal/mol
  broken: C-O in CC(COC(F)(F)F)OC(=O)Cc1ccccc1 101.3, Cl-H in hydrogen chloride, Cl 103.0
  formed: C-Cl in O=C(Cl)Cc1ccccc1 84.2, O-H in CC(O)COC(F)(F)F 108.4